Heats of reaction, calculated (gas phase, 298.15 K, ±3 kJ/mol):

| reaction | type | reaction enthalpy (kJ/mol) | ΔG (kJ/mol) |
| --- | --- | --- | --- |
| CC(CCC1CC1)C(F)(F)F + chlorine, ClCl ⇌ CC(Cl)(CCC1CC1)C(F)(F)F + hydrogen chloride, Cl | chlorination of a saturated carbon | -113.9 | -109.7 |
| CC(CCC1CC1)C(F)(F)F + hydrogen, [H][H] ⇌ CCCCCC(C)C(F)(F)F | opening of the three-membered ring with hydrogen | -149.9 | -118.0 |
| CC(CCC1CC1)C(F)(F)F + chlorine, ClCl ⇌ FC(F)(F)C(CCl)CCC1CC1 + hydrogen chloride, Cl | chlorination of a saturated carbon | -108.5 | -105.8 |
| CC(CCC1CC1)C(F)(F)F + methane, C ⇌ CCC(F)(F)F + CCCC1CC1 | exchange of groups with methane | 13.8 | 1.9 |
| NCNc1nnns1 + chlorine, ClCl ⇌ NC(Cl)Nc1nnns1 + hydrogen chloride, Cl | chlorination of a saturated carbon | -132.7 | -128.8 |